## Deprotonation enthalpies, computed (gas phase, 298.15 K, ±1.9 kJ/mol)

### CC#CCC(Cl)C=O

ion formed	atom	deprotonation enthalpy (kJ/mol)
CC#CC[C-](Cl)C=O	C	1474

### CC#CCC(N)C=O

ion formed	atom	deprotonation enthalpy (kJ/mol)
CC#CC[C-](N)C=O	C	1507
CC#CCC([NH-])C=O	N	1575

### CC#CCCC=O

ion formed	atom	deprotonation enthalpy (kJ/mol)
CC#CC[CH-]C=O	C	1516

### CC(=O)C(C)C=O

ion formed	atom	deprotonation enthalpy (kJ/mol)
CC(=O)[C-](C)C=O	C	1415
[CH2-]C(=O)C(C)C=O	C	1495

### CC(=O)C(C=O)CO

ion formed	atom	deprotonation enthalpy (kJ/mol)
CC(=O)[C-](C=O)CO	C	1395
[CH2-]C(=O)C(C=O)CO	C	1453

### CC(=O)CCC(C)C=O

ion formed	atom	deprotonation enthalpy (kJ/mol)
CC(=O)CC[C-](C)C=O	C	1486
CC(=O)[CH-]CC(C)C=O	C	1499
[CH2-]C(=O)CCC(C)C=O	C	1520